# Enthalpies of isomers, calculated (isolated molecules, 298.15 K)

## C17H29FN2O3S (±0.3 kcal/mol)

isomer	relative enthalpy (kcal/mol)
F[C@H]1[C@H](OCOC[C@@H]2CCCCN2)[C@H]1O[C@H]1C[C@H]2NCC[C@H]2CS1	0.0
F[C@H]1[C@H](OCOC[C@H]2CCCCN2)[C@@H]1O[C@@H]1C[C@@H]2NCC[C@H]2CS1	0.6
F[C@H]1[C@H](OCOC[C@H]2CCCCN2)[C@H]1O[C@H]1C[C@@H]2NCC[C@@H]2CS1	2.8
F[C@H]1[C@H](OCOC[C@H]2CCCCN2)[C@@H]1O[C@@H]1C[C@@H]2NCC[C@@H]2CS1	1.9

## C17H30N2O3 (±0.9 kcal/mol)

isomer	relative enthalpy (kcal/mol)
CN(C)[C@]1(C)[C@@H]2CCN[C@@H]2C[C@H](C[C@H]2CCOC2)[C@H]1C(=O)O	11.2
CC(=O)C[C@H](C1CCC1)[C@H]1C[C@@H](/C=N/O)[C@H](O)N(C(C)C)C1	54.5
CC[C@H]1CC[C@H]2CC[C@@H]3[C@@H](C(=O)OCOC)[C@H](N)C[C@@H]3N[C@@H]21	0.0
CCN(C)C[C@H]1CCO[C@H]1OC(=O)[C@H]1C[C@@H](C)N[C@@H]2CC[C@@H]21	23.4
COC(=O)[C@H]1N[C@H](C(C)C)[C@H](/N=C/C2CCCCC2)[C@@H]1OC	13.7

## C10H16NP (±0.5 kcal/mol)

isomer	relative enthalpy (kcal/mol)
Cc1ccc(N(C)P(C)C)cc1	0.0
CN(CP(C)C)c1ccccc1	12.9
CC(C)C[P@](C)c1cccnc1	4.9

## C10H9NO3S (±0.2 kcal/mol)

isomer	relative enthalpy (kcal/mol)
O=C[C@H](S)/C=C\c1ccc([N+](=O)[O-])cc1	1.2
O=C[C@H](S)/C=C/c1ccc([N+](=O)[O-])cc1	0.0